Computed conformers (gas phase, atoms numbered as in the SMILES, hydrogens last, ±0.4 kJ/mol)

NNc1c(/C(Cl)=N/O)cnc2ncoc12

{"conformer": "1", "shape": "H16-N1-N2-C3 58°; N1-N2-C3-C4 -180°; C3-C4-C5-Cl6 180°; C5-N7-O8-H19 180°; hydrogen bond N2-H···N7 1.92 Å", "relative_energy_kj_per_mol": 0.00}
{"conformer": "2", "shape": "H16-N1-N2-C3 61°; N1-N2-C3-C4 176°; C3-C4-C5-Cl6 -179°; C5-N7-O8-H19 0°; hydrogen bond N2-H···N7 1.92 Å", "relative_energy_kj_per_mol": 2.49}
{"conformer": "3", "shape": "H16-N1-N2-C3 116°; N1-N2-C3-C4 -174°; C3-C4-C5-Cl6 179°; C5-N7-O8-H19 180°; hydrogen bond N2-H···N7 1.88 Å", "relative_energy_kj_per_mol": 8.06}
{"conformer": "4", "shape": "H16-N1-N2-C3 40°; N1-N2-C3-C4 -161°; C3-C4-C5-Cl6 56°; C5-N7-O8-H19 -179°", "relative_energy_kj_per_mol": 12.05}
{"conformer": "5", "shape": "H16-N1-N2-C3 32°; N1-N2-C3-C4 34°; C3-C4-C5-Cl6 60°; C5-N7-O8-H19 180°", "relative_energy_kj_per_mol": 13.96}

NNc1c(/C(Cl)=N\O)cnc2ncoc12

{"conformer": "1", "shape": "H16-N1-N2-C3 -40°; N1-N2-C3-C4 166°; C3-C4-C5-Cl6 126°; C5-N7-O8-H19 -176°; hydrogen bond N2-H···O8 2.10 Å", "relative_energy_kj_per_mol": 0.00}
{"conformer": "2", "shape": "H16-N1-N2-C3 80°; N1-N2-C3-C4 -24°; C3-C4-C5-Cl6 126°; C5-N7-O8-H19 -173°", "relative_energy_kj_per_mol": 2.11}
{"conformer": "3", "shape": "H16-N1-N2-C3 86°; N1-N2-C3-C4 -31°; C3-C4-C5-Cl6 -69°; C5-N7-O8-H19 179°", "relative_energy_kj_per_mol": 3.49}
{"conformer": "4", "shape": "H16-N1-N2-C3 -78°; N1-N2-C3-C4 -159°; C3-C4-C5-Cl6 61°; C5-N7-O8-H19 179°", "relative_energy_kj_per_mol": 3.92}